Effects of one substituent (computed, gas phase)

Length of the C-C bond

{"substituent": "nitro", "molecule": "CC(=O)Oc1cccc(C(=O)NC[N+](=O)[O-])c1", "length_of_the_c_c_bond_angstrom": 1.490}
{"substituent": "cyano", "molecule": "CC(=O)Oc1cccc(C(=O)NCC#N)c1", "length_of_the_c_c_bond_angstrom": 1.492}
{"substituent": "methylsulfonyl", "molecule": "CC(=O)Oc1cccc(C(=O)NCS(C)(=O)=O)c1", "length_of_the_c_c_bond_angstrom": 1.492}
{"substituent": "hydroxy", "molecule": "CC(=O)Oc1cccc(C(=O)NCO)c1", "length_of_the_c_c_bond_angstrom": 1.492}
{"substituent": "bromo", "molecule": "CC(=O)Oc1cccc(C(=O)NCBr)c1", "length_of_the_c_c_bond_angstrom": 1.493}
{"substituent": "carbamoyl", "molecule": "CC(=O)Oc1cccc(C(=O)NCC(N)=O)c1", "length_of_the_c_c_bond_angstrom": 1.493}
{"substituent": "mercapto", "molecule": "CC(=O)Oc1cccc(C(=O)NCS)c1", "length_of_the_c_c_bond_angstrom": 1.493}
{"substituent": "chloro", "molecule": "CC(=O)Oc1cccc(C(=O)NCCl)c1", "length_of_the_c_c_bond_angstrom": 1.493}
{"substituent": "trifluoromethyl", "molecule": "CC(=O)Oc1cccc(C(=O)NCC(F)(F)F)c1", "length_of_the_c_c_bond_angstrom": 1.494}
{"substituent": "fluoro", "molecule": "CC(=O)Oc1cccc(C(=O)NCF)c1", "length_of_the_c_c_bond_angstrom": 1.495}
{"substituent": "hydroxymethyl", "molecule": "CC(=O)Oc1cccc(C(=O)NCCO)c1", "length_of_the_c_c_bond_angstrom": 1.495}
{"substituent": "ethynyl", "molecule": "C#CCNC(=O)c1cccc(OC(C)=O)c1", "length_of_the_c_c_bond_angstrom": 1.496}
{"substituent": "formyl", "molecule": "CC(=O)Oc1cccc(C(=O)NCC=O)c1", "length_of_the_c_c_bond_angstrom": 1.496}
{"substituent": "carboxy", "molecule": "CC(=O)Oc1cccc(C(=O)NCC(=O)O)c1", "length_of_the_c_c_bond_angstrom": 1.496}
{"substituent": "acetamido", "molecule": "CC(=O)NCNC(=O)c1cccc(OC(C)=O)c1", "length_of_the_c_c_bond_angstrom": 1.496}
{"substituent": "acetoxy", "molecule": "CC(=O)OCNC(=O)c1cccc(OC(C)=O)c1", "length_of_the_c_c_bond_angstrom": 1.496}
{"substituent": "amino", "molecule": "CC(=O)Oc1cccc(C(=O)NCN)c1", "length_of_the_c_c_bond_angstrom": 1.496}
{"substituent": "methoxycarbonyl", "molecule": "COC(=O)CNC(=O)c1cccc(OC(C)=O)c1", "length_of_the_c_c_bond_angstrom": 1.497}
{"substituent": "methylthio", "molecule": "CSCNC(=O)c1cccc(OC(C)=O)c1", "length_of_the_c_c_bond_angstrom": 1.497}
{"substituent": "acetyl", "molecule": "CC(=O)CNC(=O)c1cccc(OC(C)=O)c1", "length_of_the_c_c_bond_angstrom": 1.497}
{"substituent": "vinyl", "molecule": "C=CCNC(=O)c1cccc(OC(C)=O)c1", "length_of_the_c_c_bond_angstrom": 1.497}
{"substituent": "cyclopropyl", "molecule": "CC(=O)Oc1cccc(C(=O)NCC2CC2)c1", "length_of_the_c_c_bond_angstrom": 1.498}
{"substituent": "H", "molecule": "CNC(=O)c1cccc(OC(C)=O)c1", "length_of_the_c_c_bond_angstrom": 1.498}
{"substituent": "methyl", "molecule": "CCNC(=O)c1cccc(OC(C)=O)c1", "length_of_the_c_c_bond_angstrom": 1.498}
{"substituent": "ethyl", "molecule": "CCCNC(=O)c1cccc(OC(C)=O)c1", "length_of_the_c_c_bond_angstrom": 1.498}
{"substituent": "methoxy", "molecule": "COCNC(=O)c1cccc(OC(C)=O)c1", "length_of_the_c_c_bond_angstrom": 1.498}
{"substituent": "dimethylamino", "molecule": "CC(=O)Oc1cccc(C(=O)NCN(C)C)c1", "length_of_the_c_c_bond_angstrom": 1.498}
{"substituent": "tert-butyl", "molecule": "CC(=O)Oc1cccc(C(=O)NCC(C)(C)C)c1", "length_of_the_c_c_bond_angstrom": 1.498}
{"substituent": "isopropyl", "molecule": "CC(=O)Oc1cccc(C(=O)NCC(C)C)c1", "length_of_the_c_c_bond_angstrom": 1.498}
{"substituent": "aminomethyl", "molecule": "CC(=O)Oc1cccc(C(=O)NCCN)c1", "length_of_the_c_c_bond_angstrom": 1.499}

{"substituent": "chloro", "molecule": "FC(F)(F)C=C=CCCl", "length_of_the_c_c_bond_angstrom": 1.493}
{"substituent": "H", "molecule": "CC=C=CC(F)(F)F", "length_of_the_c_c_bond_angstrom": 1.501}
{"substituent": "ethyl", "molecule": "CCCC=C=CC(F)(F)F", "length_of_the_c_c_bond_angstrom": 1.502}
{"substituent": "methoxymethyl", "molecule": "COCCC=C=CC(F)(F)F", "length_of_the_c_c_bond_angstrom": 1.503}
{"substituent": "tert-butyl", "molecule": "CC(C)(C)CC=C=CC(F)(F)F", "length_of_the_c_c_bond_angstrom": 1.504}
{"substituent": "acetamido", "molecule": "CC(=O)NCC=C=CC(F)(F)F", "length_of_the_c_c_bond_angstrom": 1.508}
{"substituent": "4-pyridyl", "molecule": "FC(F)(F)C=C=CCc1ccncc1", "length_of_the_c_c_bond_angstrom": 1.511}

Length of the N:N bond

{"substituent": "cyano", "molecule": "CC(C)c1ccc(C#N)nn1", "length_of_the_n_n_bond_angstrom": 1.324}
{"substituent": "trifluoromethyl", "molecule": "CC(C)c1ccc(C(F)(F)F)nn1", "length_of_the_n_n_bond_angstrom": 1.325}
{"substituent": "vinyl", "molecule": "C=Cc1ccc(C(C)C)nn1", "length_of_the_n_n_bond_angstrom": 1.325}
{"substituent": "carboxy", "molecule": "CC(C)c1ccc(C(=O)O)nn1", "length_of_the_n_n_bond_angstrom": 1.326}
{"substituent": "ethynyl", "molecule": "C#Cc1ccc(C(C)C)nn1", "length_of_the_n_n_bond_angstrom": 1.326}
{"substituent": "acetamido", "molecule": "CC(=O)Nc1ccc(C(C)C)nn1", "length_of_the_n_n_bond_angstrom": 1.326}
{"substituent": "tert-butyl", "molecule": "CC(C)c1ccc(C(C)(C)C)nn1", "length_of_the_n_n_bond_angstrom": 1.327}
{"substituent": "formyl", "molecule": "CC(C)c1ccc(C=O)nn1", "length_of_the_n_n_bond_angstrom": 1.328}
{"substituent": "methoxycarbonyl", "molecule": "COC(=O)c1ccc(C(C)C)nn1", "length_of_the_n_n_bond_angstrom": 1.328}
{"substituent": "phenyl", "molecule": "CC(C)c1ccc(-c2ccccc2)nn1", "length_of_the_n_n_bond_angstrom": 1.328}
{"substituent": "carbamoyl", "molecule": "CC(C)c1ccc(C(N)=O)nn1", "length_of_the_n_n_bond_angstrom": 1.328}
{"substituent": "nitro", "molecule": "CC(C)c1ccc([N+](=O)[O-])nn1", "length_of_the_n_n_bond_angstrom": 1.329}
{"substituent": "acetyl", "molecule": "CC(=O)c1ccc(C(C)C)nn1", "length_of_the_n_n_bond_angstrom": 1.329}
{"substituent": "isopropyl", "molecule": "CC(C)c1ccc(C(C)C)nn1", "length_of_the_n_n_bond_angstrom": 1.329}
{"substituent": "methylsulfonyl", "molecule": "CC(C)c1ccc(S(C)(=O)=O)nn1", "length_of_the_n_n_bond_angstrom": 1.330}
{"substituent": "cyclopropyl", "molecule": "CC(C)c1ccc(C2CC2)nn1", "length_of_the_n_n_bond_angstrom": 1.331}
{"substituent": "H", "molecule": "CC(C)c1cccnn1", "length_of_the_n_n_bond_angstrom": 1.331}
{"substituent": "ethyl", "molecule": "CCc1ccc(C(C)C)nn1", "length_of_the_n_n_bond_angstrom": 1.332}
{"substituent": "mercapto", "molecule": "CC(C)c1ccc(S)nn1", "length_of_the_n_n_bond_angstrom": 1.333}
{"substituent": "amino", "molecule": "CC(C)c1ccc(N)nn1", "length_of_the_n_n_bond_angstrom": 1.333}
{"substituent": "aminomethyl", "molecule": "CC(C)c1ccc(CN)nn1", "length_of_the_n_n_bond_angstrom": 1.334}
{"substituent": "methyl", "molecule": "Cc1ccc(C(C)C)nn1", "length_of_the_n_n_bond_angstrom": 1.334}
{"substituent": "hydroxymethyl", "molecule": "CC(C)c1ccc(CO)nn1", "length_of_the_n_n_bond_angstrom": 1.335}
{"substituent": "dimethylamino", "molecule": "CC(C)c1ccc(N(C)C)nn1", "length_of_the_n_n_bond_angstrom": 1.335}
{"substituent": "chloro", "molecule": "CC(C)c1ccc(Cl)nn1", "length_of_the_n_n_bond_angstrom": 1.335}
{"substituent": "benzyl", "molecule": "CC(C)c1ccc(Cc2ccccc2)nn1", "length_of_the_n_n_bond_angstrom": 1.335}
{"substituent": "acetoxy", "molecule": "CC(=O)Oc1ccc(C(C)C)nn1", "length_of_the_n_n_bond_angstrom": 1.335}
{"substituent": "bromo", "molecule": "CC(C)c1ccc(Br)nn1", "length_of_the_n_n_bond_angstrom": 1.337}
{"substituent": "fluoro", "molecule": "CC(C)c1ccc(F)nn1", "length_of_the_n_n_bond_angstrom": 1.338}
{"substituent": "methylthio", "molecule": "CSc1ccc(C(C)C)nn1", "length_of_the_n_n_bond_angstrom": 1.339}
{"substituent": "hydroxy", "molecule": "CC(C)c1ccc(O)nn1", "length_of_the_n_n_bond_angstrom": 1.341}
{"substituent": "methoxy", "molecule": "COc1ccc(C(C)C)nn1", "length_of_the_n_n_bond_angstrom": 1.347}